Bonds broken and formed (calculated, isolated molecules, 298.15 K, bond dissociation enthalpies in kJ/mol, ±2 kJ/mol)

CC(C)(C)n1ncnn1 + Cl (hydrogen chloride) → CC(C)(C)Cl + c1nn[nH]n1; broken C-N in CC(C)(C)n1ncnn1 431, Cl-H in Cl (hydrogen chloride) 431; formed C-Cl in CC(C)(C)Cl 357, N-H in c1nn[nH]n1 474; ΔH 862 - 831 = 31 kJ/mol